Reaction energies (computed, gas phase, 298.15 K, from a machine-learned potential, ±0.8 kcal/mol):

| reaction | type | reaction enthalpy (kcal/mol) |
| --- | --- | --- |
| Nc1cc(CO)cc(C(=O)O)c1 + nitric acid (O[N+](=O)[O-]) -> Nc1cc(CO)cc(C(=O)O)c1[N+](=O)[O-] + water (O) | nitration of the aromatic ring with nitric acid | -24.5 |
| Nc1cc(CO)cc(C(=O)O)c1 + nitric acid (O[N+](=O)[O-]) -> Nc1cc(CO)c([N+](=O)[O-])c(C(=O)O)c1 + water (O) | nitration of the aromatic ring with nitric acid | -24.6 |
| Nc1cc(CO)cc(C(=O)O)c1 + methanol (CO) -> COC(=O)c1cc(N)cc(CO)c1 + water (O) | esterification with methanol | -4.8 |
| Nc1cc(CO)cc(C(=O)O)c1 + methane (C) -> methanol (CO) + Cc1cc(N)cc(C(=O)O)c1 | exchange of groups with methane | 4.7 |
| Nc1cc(CO)cc(C(=O)O)c1 + methylamine (CN) -> CNC(=O)c1cc(N)cc(CO)c1 + water (O) | condensation of the acid with methylamine | -5.9 |
| Nc1cc(CO)cc(C(=O)O)c1 + chlorine (ClCl) -> Nc1cc(C(=O)O)cc(C(O)Cl)c1 + hydrogen chloride (Cl) | chlorination of a saturated carbon | -32.8 |
| Nc1cc(CO)cc(C(=O)O)c1 + methane (C) -> Cc1cc(N)cc(CO)c1 + formic acid (O=CO) | exchange of groups with methane | 10.2 |
| Nc1cc(CO)cc(C(=O)O)c1 + chlorine (ClCl) -> Nc1cc(CO)c(Cl)c(C(=O)O)c1 + hydrogen chloride (Cl) | chlorination of the aromatic ring | -23.8 |
| Nc1cc(O)cc(CO)c1 -> Nc1cc(O)cc(C=O)c1 + hydrogen ([H][H]) | loss of hydrogen from the alcohol | 13.6 |
| Nc1cc(O)cc(CO)c1 + chlorine (ClCl) -> Nc1cc(CO)cc(O)c1Cl + hydrogen chloride (Cl) | chlorination of the aromatic ring | -31.2 |
| Nc1cc(O)cc(CO)c1 + methane (C) -> methanol (CO) + Cc1cc(N)cc(O)c1 | exchange of groups with methane | 5.0 |
| Nc1cc(O)cc(CO)c1 + nitric acid (O[N+](=O)[O-]) -> Nc1cc(O)c([N+](=O)[O-])c(CO)c1 + water (O) | nitration of the aromatic ring with nitric acid | -34.4 |
| Nc1cc(O)cc(CO)c1 + nitric acid (O[N+](=O)[O-]) -> Nc1cc(CO)cc(O)c1[N+](=O)[O-] + water (O) | nitration of the aromatic ring with nitric acid | -34.7 |
| Nc1cc(O)cc(CO)c1 + chlorine (ClCl) -> Nc1cc(O)cc(CO)c1Cl + hydrogen chloride (Cl) | chlorination of the aromatic ring | -30.0 |
| Nc1cc(O)cc(CO)c1 + chlorine (ClCl) -> Nc1cc(O)cc(C(O)Cl)c1 + hydrogen chloride (Cl) | chlorination of a saturated carbon | -32.7 |